# Calculated heats of reaction (isolated molecules, 298.15 K, ±0.03 eV)

reaction,type,ΔH (eV)
c1ccc2snnc2c1 + chlorine (ClCl) = Clc1cccc2snnc12 + hydrogen chloride (Cl),chlorination of the aromatic ring,-1.157
Sc1nccc(Cl)n1 + nitric acid (O[N+](=O)[O-]) = O=[N+]([O-])c1cnc(S)nc1Cl + water (O),nitration of the aromatic ring with nitric acid,-0.870